Bonds broken and formed (calculated, gas phase, 298.15 K, bond dissociation enthalpies in kcal/mol, ±0.5 kcal/mol)

C#CC1CC=CC(=O)C1 + [H][H] (hydrogen) -> C#C (acetylene) + O=C1C=CCCC1; broken C-C in C#CC1CC=CC(=O)C1 123.0, H-H in [H][H] (hydrogen) 104.1; formed C-H in C#C (acetylene) 133.2, C-H in O=C1C=CCCC1 98.6; ΔH 227.1 - 231.8 = -4.7 kcal/mol

C#CCC1CC=CC(=O)C1 + Br (hydrogen bromide) -> O=C1C=CCC(Br)C1 + C#CC (propyne); broken C-C in C#CCC1CC=CC(=O)C1 78.0, Br-H in Br (hydrogen bromide) 87.2; formed C-Br in O=C1C=CCC(Br)C1 69.9, C-H in C#CC (propyne) 91.5; ΔH 165.2 - 161.4 = 3.8 kcal/mol

CC(C)C1CC=CC(=O)C1 + CCl (chloromethane) -> C (methane) + CC(C)(Cl)C1CC=CC(=O)C1; broken H-C in CC(C)C1CC=CC(=O)C1 96.6, C-Cl in CCl (chloromethane) 83.6; formed H-C in C (methane) 104.7, C-Cl in CC(C)(Cl)C1CC=CC(=O)C1 84.7; ΔH 180.2 - 189.4 = -9.2 kcal/mol

CN(C)C1CC=CC(=O)C1 + N (ammonia) -> CN(C)N + O=C1C=CCCC1; broken N-C in CN(C)C1CC=CC(=O)C1 77.3, N-H in N (ammonia) 107.2; formed N-N in CN(C)N 62.4, C-H in O=C1C=CCCC1 98.6; ΔH 184.5 - 161.0 = 23.5 kcal/mol